Computed bond lengths and angles (isolated molecules, atoms numbered as in the SMILES, hydrogens last)

C[Si](C)(C)[C@H]1CCC=C[C@H]1S(C)(=O)=O:

| bond | length (Å) |
| --- | --- |
| C1-Si2 | 1.876 |
| Si2-C3 | 1.867 |
| Si2-C4 | 1.863 |
| Si2-C5 | 1.904 |
| C5-C6 | 1.537 |
| C6-C7 | 1.525 |
| C7-C8 | 1.497 |
| C8=C9 | 1.335 |
| C9-C10 | 1.502 |
| C10-S11 | 1.806 |
| S11-C12 | 1.769 |
| S11=O13 | 1.438 |
| S11=O14 | 1.435 |
| C10-C5 | 1.540 |
| C1-H15 | 1.092 |
| C1-H16 | 1.092 |
| C1-H17 | 1.091 |
| C3-H18 | 1.088 |
| C3-H19 | 1.092 |
| C3-H20 | 1.092 |
| C4-H21 | 1.088 |
| C4-H22 | 1.091 |
| C4-H23 | 1.092 |
| C5-H24 | 1.101 |
| C6-H25 | 1.089 |
| C6-H26 | 1.091 |
| C7-H27 | 1.092 |
| C7-H28 | 1.095 |
| C8-H29 | 1.084 |
| C9-H30 | 1.083 |
| C10-H31 | 1.094 |
| C12-H32 | 1.087 |
| C12-H33 | 1.088 |
| C12-H34 | 1.085 |

| angle | value (degrees) |
| --- | --- |
| C1-Si2-C3 | 107.9 |
| C1-Si2-C4 | 108.1 |
| C1-Si2-C5 | 104.1 |
| C3-Si2-C4 | 112.6 |
| C3-Si2-C5 | 110.2 |
| C4-Si2-C5 | 113.4 |
| Si2-C5-C6 | 112.4 |
| Si2-C5-C10 | 120.9 |
| C6-C5-C10 | 110.4 |
| C5-C6-C7 | 111.5 |
| C6-C7-C8 | 112.5 |
| C7-C8-C9 | 124.1 |
| C8-C9-C10 | 123.0 |
| C9-C10-S11 | 110.7 |

Cc1ccc([C@H]2C=CCC[C@H]2F)cc1:

| bond | length (Å) |
| --- | --- |
| C1-C2 | 1.502 |
| C2:C3 | 1.392 |
| C3:C4 | 1.392 |
| C4:C5 | 1.393 |
| C5-C6 | 1.516 |
| C6-C7 | 1.505 |
| C7=C8 | 1.335 |
| C8-C9 | 1.501 |
| C9-C10 | 1.528 |
| C10-C11 | 1.509 |
| C11-F12 | 1.391 |
| C5:C13 | 1.396 |
| C13:C14 | 1.387 |
| C14:C2 | 1.396 |
| C11-C6 | 1.529 |
| C1-H15 | 1.088 |
| C1-H16 | 1.089 |
| C1-H17 | 1.091 |
| C3-H18 | 1.083 |
| C4-H19 | 1.082 |
| C6-H20 | 1.093 |
| C7-H21 | 1.083 |
| C8-H22 | 1.083 |
| C9-H23 | 1.094 |
| C9-H24 | 1.091 |
| C10-H25 | 1.091 |
| C10-H26 | 1.089 |
| C11-H27 | 1.093 |
| C13-H28 | 1.082 |
| C14-H29 | 1.083 |

| angle | value (degrees) |
| --- | --- |
| C1-C2-C3 | 121.2 |
| C1-C2-C14 | 120.9 |
| C3-C2-C14 | 118.0 |
| C2-C3-C4 | 121.1 |
| C3-C4-C5 | 120.8 |
| C4-C5-C6 | 122.3 |
| C4-C5-C13 | 118.1 |
| C6-C5-C13 | 119.6 |
| C5-C6-C7 | 112.8 |
| C5-C6-C11 | 112.6 |
| C7-C6-C11 | 108.3 |
| C6-C7-C8 | 123.6 |
| C7-C8-C9 | 123.8 |
| C8-C9-C10 | 112.0 |

Cc1ccc([C@H]2C=CCC[C@@H]2F)cc1:

| bond | length (Å) |
| --- | --- |
| C1-C2 | 1.503 |
| C2:C3 | 1.394 |
| C3:C4 | 1.389 |
| C4:C5 | 1.395 |
| C5-C6 | 1.517 |
| C6-C7 | 1.503 |
| C7=C8 | 1.334 |
| C8-C9 | 1.500 |
| C9-C10 | 1.525 |
| C10-C11 | 1.511 |
| C11-F12 | 1.399 |
| C5:C13 | 1.393 |
| C13:C14 | 1.391 |
| C14:C2 | 1.393 |
| C11-C6 | 1.528 |
| C1-H15 | 1.088 |
| C1-H16 | 1.091 |
| C1-H17 | 1.089 |
| C3-H18 | 1.083 |
| C4-H19 | 1.083 |
| C6-H20 | 1.093 |
| C7-H21 | 1.083 |
| C8-H22 | 1.083 |
| C9-H23 | 1.092 |
| C9-H24 | 1.091 |
| C10-H25 | 1.092 |
| C10-H26 | 1.089 |
| C11-H27 | 1.090 |
| C13-H28 | 1.082 |
| C14-H29 | 1.083 |

| angle | value (degrees) |
| --- | --- |
| C1-C2-C3 | 121.1 |
| C1-C2-C14 | 120.9 |
| C3-C2-C14 | 118.0 |
| C2-C3-C4 | 120.9 |
| C3-C4-C5 | 121.0 |
| C4-C5-C6 | 119.8 |
| C4-C5-C13 | 118.1 |
| C6-C5-C13 | 122.0 |
| C5-C6-C7 | 112.9 |
| C5-C6-C11 | 110.4 |
| C7-C6-C11 | 111.2 |
| C6-C7-C8 | 123.7 |
| C7-C8-C9 | 123.5 |
| C8-C9-C10 | 112.0 |